# Reaction enthalpies from bond strengths (computed, isolated molecules, 298.15 K, bond dissociation enthalpies in kJ/mol, machine-learned potential, ±2 kJ/mol)

FC1CCCC1Cl + hydrogen sulfide (S) → FC1CC(S)CC1Cl + hydrogen ([H][H]): ΔH 53.5 kJ/mol
  broken: C-H in FC1CCCC1Cl 408.2, S-H in hydrogen sulfide (S) 380.5
  formed: C-S in FC1CC(S)CC1Cl 299.8, H-H in hydrogen ([H][H]) 435.4

C=Cc1ccc(N)nn1 + methane (C) → methylamine (CN) + C=Cc1cccnn1: ΔH 74.8 kJ/mol
  broken: N-C in C=Cc1ccc(N)nn1 445.6, C-H in methane (C) 438.0
  formed: N-C in methylamine (CN) 352.4, C-H in C=Cc1cccnn1 456.4

NCN(C=O)CCCl + hydrogen ([H][H]) → methylamine (CN) + O=CNCCCl: ΔH -36.6 kJ/mol
  broken: C-N in NCN(C=O)CCCl 380.8, H-H in hydrogen ([H][H]) 435.4
  formed: C-H in methylamine (CN) 387.8, N-H in O=CNCCCl 465.0

C#CCC(C)CC + bromine (BrBr) → hydrogen bromide (Br) + C#CCC(C)C(C)Br: ΔH -58.1 kJ/mol
  broken: H-C in C#CCC(C)CC 414.4, Br-Br in bromine (BrBr) 192.5
  formed: H-Br in hydrogen bromide (Br) 364.7, C-Br in C#CCC(C)C(C)Br 300.3